## Conformers of CC(=O)[C@H]1CC[C@H]2NCC[C@H](S(C)(=O)=O)O[C@@H]2CC1, computed (isolated molecules, atoms numbered as in the SMILES, hydrogens last, from a machine-learned potential, ±0.004 eV)

conformer	shape	ΔE (eV)
1	C1-C2-C4-C5 177°; C10-C11-S12-C13 -173°	0.000
2	C1-C2-C4-C5 147°; C10-C11-S12-C13 -178°	0.016
3	C1-C2-C4-C5 41°; C10-C11-S12-C13 -174°	0.040
4	C1-C2-C4-C5 179°; C10-C11-S12-C13 -177°	0.055
5	C1-C2-C4-C5 44°; C10-C11-S12-C13 -175°	0.091